Bond dissociation enthalpy by substituent (calculated, gas phase, 298.15 K, ±2 kJ/mol)

substituent	molecule	product	bond dissociation enthalpy (kJ/mol)
formyl	O=Cc1nc(C(=O)O)co1	O=Cc1nc(C(=O)O)[c]o1 + [H]	513.2
benzyl	O=C(O)c1coc(Cc2ccccc2)n1	O=C(O)c1[c]oc(Cc2ccccc2)n1 + [H]	514.8
methylsulfonyl	CS(=O)(=O)c1nc(C(=O)O)co1	CS(=O)(=O)c1nc(C(=O)O)[c]o1 + [H]	515.4
phenyl	O=C(O)c1coc(-c2ccccc2)n1	O=C(O)c1[c]oc(-c2ccccc2)n1 + [H]	515.4
carboxy	O=C(O)c1coc(C(=O)O)n1	O=C(O)c1[c]oc(C(=O)O)n1 + [H]	515.6
acetamido	CC(=O)Nc1nc(C(=O)O)co1	CC(=O)Nc1nc(C(=O)O)[c]o1 + [H]	515.6
methoxy	COc1nc(C(=O)O)co1	COc1nc(C(=O)O)[c]o1 + [H]	515.9
bromo	O=C(O)c1coc(Br)n1	O=C(O)c1[c]oc(Br)n1 + [H]	516.2
dimethylamino	CN(C)c1nc(C(=O)O)co1	CN(C)c1nc(C(=O)O)[c]o1 + [H]	516.2
acetoxy	CC(=O)Oc1nc(C(=O)O)co1	CC(=O)Oc1nc(C(=O)O)[c]o1 + [H]	516.3
amino	Nc1nc(C(=O)O)co1	Nc1nc(C(=O)O)[c]o1 + [H]	517.8
fluoro	O=C(O)c1coc(F)n1	O=C(O)c1[c]oc(F)n1 + [H]	517.8